# Reaction enthalpies from bond strengths, calculated (gas phase, 298.15 K, bond dissociation enthalpies in kcal/mol, ±0.5 kcal/mol)

CC(=O)Oc1cccc(OCC#N)c1 + hydrogen peroxide, OO → peracetic acid, CC(=O)OO + N#CCOc1cccc(O)c1
Broken: O-C in CC(=O)Oc1cccc(OCC#N)c1 100.4, O-O in hydrogen peroxide, OO 50.1
Formed: O-O in peracetic acid, CC(=O)OO 45.8, C-O in N#CCOc1cccc(O)c1 111.7
ΔH = 150.5 - 157.5 = -7.0 kcal/mol

C#Cc1nc(C(C)=O)co1 + hydrogen chloride, Cl → C#Cc1nc(C(C)=O)c(Cl)o1 + hydrogen, [H][H]
Broken: C-H in C#Cc1nc(C(C)=O)co1 122.3, Cl-H in hydrogen chloride, Cl 103.0
Formed: C-Cl in C#Cc1nc(C(C)=O)c(Cl)o1 101.4, H-H in hydrogen, [H][H] 104.1
ΔH = 225.3 - 205.5 = 19.8 kcal/mol

CC(C)C=NN + bromine, BrBr → CC(C=NN)CBr + hydrogen bromide, Br
Broken: C-H in CC(C)C=NN 101.8, Br-Br in bromine, BrBr 46.0
Formed: C-Br in CC(C=NN)CBr 71.5, H-Br in hydrogen bromide, Br 87.2
ΔH = 147.8 - 158.7 = -10.9 kcal/mol

O=C(O)CC(=O)Oc1ccc(Cl)cc1 + chloromethane, CCl → COC(=O)CC(=O)Oc1ccc(Cl)cc1 + hydrogen chloride, Cl
Broken: O-H in O=C(O)CC(=O)Oc1ccc(Cl)cc1 111.1, C-Cl in chloromethane, CCl 83.6
Formed: O-C in COC(=O)CC(=O)Oc1ccc(Cl)cc1 89.7, H-Cl in hydrogen chloride, Cl 103.0
ΔH = 194.7 - 192.7 = 2.0 kcal/mol

CC(=O)OC(=S)CC1CC1 + ammonia, N → acetamide, CC(N)=O + OC(=S)CC1CC1
Broken: C-O in CC(=O)OC(=S)CC1CC1 64.1, N-H in ammonia, N 107.2
Formed: C-N in acetamide, CC(N)=O 98.0, O-H in OC(=S)CC1CC1 84.8
ΔH = 171.3 - 182.8 = -11.5 kcal/mol